# Computed bond dissociation enthalpy by substituent (isolated molecules, 298.15 K, machine-learned potential, ±2 kJ/mol)

substituent: molecule; product; bond dissociation enthalpy (kJ/mol)
- tert-butyl: CC(CO)CC(C)(C)C; [CH2]C(CO)CC(C)(C)C + [H]; 421.1
- cyclopropyl: CC(CO)CC1CC1; [CH2]C(CO)CC1CC1 + [H]; 422.2
- methyl: CCC(C)CO; [CH2]C(CC)CO + [H]; 422.7
- ethyl: CCCC(C)CO; [CH2]C(CO)CCC + [H]; 422.8
- isopropyl: CC(C)CC(C)CO; [CH2]C(CO)CC(C)C + [H]; 423.0
- benzyl: CC(CO)CCc1ccccc1; [CH2]C(CO)CCc1ccccc1 + [H]; 423.3
- aminomethyl: CC(CO)CCN; [CH2]C(CO)CCN + [H]; 423.4
- phenyl: CC(CO)Cc1ccccc1; [CH2]C(CO)Cc1ccccc1 + [H]; 423.6
- hydroxymethyl: CC(CO)CCO; [CH2]C(CO)CCO + [H]; 424.2
- H: CC(C)CO; [CH2]C(C)CO + [H]; 424.8
- mercapto: CC(CO)CS; [CH2]C(CO)CS + [H]; 425.3
- amino: CC(CN)CO; [CH2]C(CN)CO + [H]; 425.3
- vinyl: C=CCC(C)CO; [CH2]C(CO)CC=C + [H]; 425.3
- carbamoyl: CC(CO)CC(N)=O; [CH2]C(CO)CC(N)=O + [H]; 425.4
- methoxy: COCC(C)CO; [CH2]C(CO)COC + [H]; 425.8
- dimethylamino: CC(CO)CN(C)C; [CH2]C(CO)CN(C)C + [H]; 425.9
- methylthio: CSCC(C)CO; [CH2]C(CO)CSC + [H]; 425.9
- hydroxy: CC(CO)CO; [CH2]C(CO)CO + [H]; 426.1
- acetamido: CC(=O)NCC(C)CO; [CH2]C(CO)CNC(C)=O + [H]; 426.1
- acetyl: CC(=O)CC(C)CO; [CH2]C(CO)CC(C)=O + [H]; 426.5
- methoxycarbonyl: COC(=O)CC(C)CO; [CH2]C(CO)CC(=O)OC + [H]; 426.5
- trifluoromethyl: CC(CO)CC(F)(F)F; [CH2]C(CO)CC(F)(F)F + [H]; 426.9
- ethynyl: C#CCC(C)CO; C#CCC([CH2])CO + [H]; 427.2
- formyl: CC(CO)CC=O; [CH2]C(CO)CC=O + [H]; 427.4
- bromo: CC(CO)CBr; [CH2]C(CO)CBr + [H]; 427.4
- carboxy: CC(CO)CC(=O)O; [CH2]C(CO)CC(=O)O + [H]; 427.5
- chloro: CC(CO)CCl; [CH2]C(CO)CCl + [H]; 427.5
- methylsulfonyl: CC(CO)CS(C)(=O)=O; [CH2]C(CO)CS(C)(=O)=O + [H]; 428.3
- cyano: CC(CO)CC#N; [CH2]C(CO)CC#N + [H]; 428.3
- fluoro: CC(CO)CF; [CH2]C(CO)CF + [H]; 428.4
- acetoxy: CC(=O)OCC(C)CO; [CH2]C(CO)COC(C)=O + [H]; 428.7
- nitro: CC(CO)C[N+](=O)[O-]; [CH2]C(CO)C[N+](=O)[O-] + [H]; 432.2